Bond lengths and angles, computed (isolated molecules, atoms numbered as in the SMILES, hydrogens last):

Oc1cccc(O)c1:

bond	length (Å)
O1-C2	1.363
C2:C3	1.392
C3:C4	1.386
C4:C5	1.392
C5:C6	1.389
C6-O7	1.364
C6:C8	1.391
C8:C2	1.388

angle	value (degrees)
O1-C2-C3	117.2
O1-C2-C8	121.9
C3-C2-C8	120.9
C2-C3-C4	118.9
C3-C4-C5	121.3
C4-C5-C6	118.9
C5-C6-O7	122.6
C5-C6-C8	120.8
O7-C6-C8	116.6
C6-C8-C2	119.2

C#CC[C@](O)(CSC)OC:

bond	length (Å)
C1#C2	1.205
C2-C3	1.459
C3-C4	1.533
C4-O5	1.399
C4-C6	1.527
C6-S7	1.803
S7-C8	1.803
C4-O9	1.407
O9-C10	1.419

angle	value (degrees)
C1-C2-C3	179.5
C2-C3-C4	113.1
C3-C4-O5	104.9
C3-C4-C6	111.1
C3-C4-O9	112.6
O5-C4-C6	111.3
O5-C4-O9	111.5
C6-C4-O9	105.6
C4-C6-S7	113.9
C6-S7-C8	101.5
C4-O9-C10	115.1

C=C[C@H](S/C=C/[SiH3])P(C)C:

bond	length (Å)
C1=C2	1.334
C2-C3	1.490
C3-S4	1.821
S4-C5	1.748
C5=C6	1.342
C6-Si7	1.847
C3-P8	1.867
P8-C9	1.836
P8-C10	1.836

angle	value (degrees)
C1-C2-C3	123.7
C2-C3-S4	110.9
C2-C3-P8	111.0
S4-C3-P8	106.6
C3-S4-C5	100.3
S4-C5-C6	124.0
C5-C6-Si7	121.1
C3-P8-C9	97.8
C3-P8-C10	98.8
C9-P8-C10	99.1